Electron affinities of radicals, computed (gas phase, 298.15 K, ±0.02 eV)

radical                    anion                       electron affinity (eV)
CC(C)c1cccc(C=CC[O])c1     CC(C)c1cccc(C=CC[O-])c1     2.226
CC=Cc1cccc(C([O])=O)c1     CC=Cc1cccc(C(=O)[O-])c1     3.618
[CH2]C(=O)Oc1cccc(C=CC)c1  [CH2-]C(=O)Oc1cccc(C=CC)c1  2.192